## Computed conformers of C[C@@]1(OC(=O)c2cnccn2)C[C@@H]2SCC[C@]2(C(F)F)N1 (isolated molecules, atoms numbered as in the SMILES, hydrogens last, machine-learned potential, ±0.1 kcal/mol)

conformer	shape	relative energy (kcal/mol)
1	C1-C2-O3-C4 69°; C2-O3-C4-O5 -4°; O3-C4-C6-C7 -179°; C16-C17-C18-F19 59°	0.00
2	C1-C2-O3-C4 69°; C2-O3-C4-O5 -4°; O3-C4-C6-C7 176°; C16-C17-C18-F19 173°	0.33
3	C1-C2-O3-C4 -74°; C2-O3-C4-O5 2°; O3-C4-C6-C7 14°; C16-C17-C18-F19 172°; hydrogen bond N21-H···O5 2.18 Å	0.56
4	C1-C2-O3-C4 -73°; C2-O3-C4-O5 4°; O3-C4-C6-C7 19°; C16-C17-C18-F19 -63°; hydrogen bond N21-H···O5 2.24 Å	1.19
5	C1-C2-O3-C4 68°; C2-O3-C4-O5 -2°; O3-C4-C6-C7 12°; C16-C17-C18-F19 173°	3.10